Computed reaction enthalpies from bond strengths (gas phase, 298.15 K, bond dissociation enthalpies in kJ/mol, machine-learned potential, ±2 kJ/mol)

O=CNC(=O)NF + OO (hydrogen peroxide) → O=C(O)NC(=O)NF + O (water); broken C-H in O=CNC(=O)NF 408.3, O-O in OO (hydrogen peroxide) 209.5; formed C-O in O=C(O)NC(=O)NF 473.0, H-O in O (water) 496.4; ΔH 617.8 - 969.4 = -351.6 kJ/mol

CC(=O)c1ncccc1C(N)=O + C (methane) → CC(C)=O (acetone) + NC(=O)c1cccnc1 (3-carbamoylpyridine); broken C-C in CC(=O)c1ncccc1C(N)=O 368.7, C-H in C (methane) 438.0; formed C-C in CC(C)=O (acetone) 352.2, C-H in NC(=O)c1cccnc1 (3-carbamoylpyridine) 437.7; ΔH 806.7 - 789.9 = 16.8 kJ/mol

CC(CO)CS + Br (hydrogen bromide) → SCBr + CCCO (1-propanol); broken C-C in CC(CO)CS 346.7, Br-H in Br (hydrogen bromide) 364.7; formed C-Br in SCBr 260.7, C-H in CCCO (1-propanol) 414.1; ΔH 711.4 - 674.8 = 36.6 kJ/mol